Calculated enthalpies of homolysis of CCc1cc(CO)cc(C(C)=O)c1 (gas phase, 298.15 K, from a machine-learned potential, ±0.02 eV)

bond: radicals formed, enthalpy of homolysis (eV)
- C-H: CCc1cc(CO)[c]c(C(C)=O)c1 + [H], 4.891
- C-H: CCc1[c]c(CO)cc(C(C)=O)c1 + [H], 4.884
- C-H: CCc1[c]c(C(C)=O)cc(CO)c1 + [H], 4.852
- O-H: CCc1cc(C[O])cc(C(C)=O)c1 + [H], 4.557
- C-C: [CH2]C + CC(=O)c1c[c]cc(CO)c1, 4.445
- C-H: [CH2]Cc1cc(CO)cc(C(C)=O)c1 + [H], 4.410
- C-C: CCc1c[c]cc(C(C)=O)c1 + [CH2]O, 4.303
- C-C: CCc1c[c]cc(CO)c1 + C[C]=O, 4.246
- C-H: [CH2]C(=O)c1cc(CC)cc(CO)c1 + [H], 4.189
- C-H: C[CH]c1cc(CO)cc(C(C)=O)c1 + [H], 3.792
- C-C: CCc1cc([C]=O)cc(CO)c1 + [CH3], 3.683
- C-H: CCc1cc([CH]O)cc(C(C)=O)c1 + [H], 3.606
- C-O: [CH2]c1cc(CC)cc(C(C)=O)c1 + [OH], 3.531
- C-C: [CH3] + [CH2]c1cc(CO)cc(C(C)=O)c1, 3.376